# Calculated isomers (gas phase, 298.15 K)

## C11H17NO2 (±0.2 kcal/mol)

isomer: relative enthalpy (kcal/mol)
Cc1ccc([C@@H](O)[C@@H](O)CCN)cc1: 0.0
Cc1ccc([C@@H](O)[C@H](O)CCN)cc1: 1.2

## C10H12N6O2 (±0.3 kcal/mol)

Nc1ccc(Cn2nnc(CO)n2)c(/C=N/O)c1: 0.0
Nc1ccc(Cn2nnc(CO)n2)c(/C=N\O)c1: 2.2

## C5H6OS (±0.3 kcal/mol)

2-hydroxymethylthiophene (OCc1cccs1): 0.9
C#CCSCC=O: 43.1
Cc1ccc(O)s1: 0.0
C=C/C=C/C(=O)S: 11.6
SCc1ccco1: 7.8
2-methylthiofuran (CSc1ccco1): 10.5
C=C/C=C(\S)C=O: 16.3
2-methoxythiophene (COc1cccs1): 11.5

## C7H11NO2 (±0.2 kcal/mol)

CO[C@@H]1[C@H](O)CC[C@H]1C#N: 0.0
CO[C@@H]1[C@H](C#N)CC[C@@H]1O: 1.5
CO[C@@H]1[C@@H](O)CC[C@@H]1C#N: 2.2
CO[C@H]1[C@H](C#N)CC[C@@H]1O: 1.5

## C9H8O2S (±0.2 kcal/mol)

C=C(/C=C/c1cccs1)C(=O)O: 0.0
C=C(/C=C\c1cccs1)C(=O)O: 4.4

## C7H8F3NO5 (±0.3 kcal/mol)

O=C(O)[C@@H]1O[C@H](/C=N/O)C[C@H]1OC(F)(F)F: 0.0
O=C(O)[C@@H]1O[C@H](/C=N/O)C[C@@H]1OC(F)(F)F: 0.9
O=C(O)[C@@H]1O[C@@H](/C=N/O)C[C@H]1OC(F)(F)F: 1.4
O=C(O)[C@@H]1O[C@@H](/C=N\O)C[C@@H]1OC(F)(F)F: 2.0

## C9H18N4 (±0.6 kcal/mol)

CN[C@@H]1[C@H](C#N)CNN1C(C)(C)C: 13.8
CC(C)C[C@@H](C)n1ccc(NN)n1: 7.7
N#CC1([C@@H](N)NN)CCCCCC1: 5.2
CC(C)(C)CC(C)(C)n1ncnn1: 0.0
CN(C)[C@@]1(NC#N)CCCCCN1: 3.1

## C15H14OS (±0.7 kcal/mol)

C=C(CO/C=C\c1ccccc1)c1cccs1: 41.2
CSc1cccc(/C=C\Oc2ccccc2)c1: 24.8
C(=C\[C@@H]1C[C@H]1Oc1ccccc1)/c1cccs1: 47.5
O=C(Cc1ccccc1)SCc1ccccc1: 0.0
C(/Oc1ccccc1)=C(/c1cccs1)C1CC1: 47.0
C=C[C@@H](O/C=C\c1ccccc1)c1cccs1: 44.6